Computed electron affinities of radicals (isolated molecules, 298.15 K, machine-learned potential, ±0.02 eV):

radical: anion, electron affinity (eV)
- CSN1CC(C[O])CC1=O: CSN1CC(C[O-])CC1=O, 2.483
- CSN1CC(CO)[CH]C1=O: CSN1CC(CO)[CH-]C1=O, 1.937
- [CH2]C(=O)OCOC(=O)NCC1CC1: [CH2-]C(=O)OCOC(=O)NCC1CC1, 2.174
- CC(=O)OCOC(=O)[N]CC1CC1: CC(=O)OCOC(=O)[N-]CC1CC1, 3.112
- [CH2]C(=O)Oc1cccc(NCS(C)(=O)=O)c1: [CH2-]C(=O)Oc1cccc(NCS(C)(=O)=O)c1, 2.385
- CC(=O)Oc1cccc([N]CS(C)(=O)=O)c1: CC(=O)Oc1cccc([N-]CS(C)(=O)=O)c1, 2.514
- CC(=O)Oc1cccc(N[CH]S(C)(=O)=O)c1: CC(=O)Oc1cccc(N[CH-]S(C)(=O)=O)c1, 1.926
- [CH2]S(=O)(=O)CNc1cccc(OC(C)=O)c1: [CH2-]S(=O)(=O)CNc1cccc(OC(C)=O)c1, 2.503
- O=C[C](Cc1ccc(C(F)(F)F)cc1)C1CO1: O=C[C-](Cc1ccc(C(F)(F)F)cc1)C1CO1, 2.424
- CCC1CCCC(N(C)C)[N]1: CCC1CCCC(N(C)C)[N-]1, 1.123
- [CH2]C(=O)c1ncsn1: [CH2-]C(=O)c1ncsn1, 2.186